**Computed bond strengths (gas phase, 298.15 K, from a machine-learned potential, ±2 kJ/mol)**

CC(C)c1cnc(Cc2ccccc2)nc1

{"bond": "C-C", "radicals_formed": "methyl radical, [CH3] + C[CH]c1cnc(Cc2ccccc2)nc1", "bond_dissociation_enthalpy_kj_per_mol": 322}
{"bond": "C-H", "radicals_formed": "CC(C)c1cnc([CH]c2ccccc2)nc1 + hydrogen atom, [H]", "bond_dissociation_enthalpy_kj_per_mol": 345}
{"bond": "C-H", "radicals_formed": "C[C](C)c1cnc(Cc2ccccc2)nc1 + hydrogen atom, [H]", "bond_dissociation_enthalpy_kj_per_mol": 364}
{"bond": "C-C", "radicals_formed": "CC(C)c1cn[c]nc1 + benzyl radical, [CH2]c1ccccc1", "bond_dissociation_enthalpy_kj_per_mol": 377}
{"bond": "C-C", "radicals_formed": "[CH2]c1ncc(C(C)C)cn1 + phenyl radical, [c]1ccccc1", "bond_dissociation_enthalpy_kj_per_mol": 390}
{"bond": "C-H", "radicals_formed": "[CH2]C(C)c1cnc(Cc2ccccc2)nc1 + hydrogen atom, [H]", "bond_dissociation_enthalpy_kj_per_mol": 426}
{"bond": "C-C", "radicals_formed": "isopropyl radical, C[CH]C + [c]1cnc(Cc2ccccc2)nc1", "bond_dissociation_enthalpy_kj_per_mol": 431}
{"bond": "C-H", "radicals_formed": "CC(C)c1[c]nc(Cc2ccccc2)nc1 + hydrogen atom, [H]", "bond_dissociation_enthalpy_kj_per_mol": 440}
{"bond": "C-H", "radicals_formed": "CC(C)c1cnc(Cc2c[c]ccc2)nc1 + hydrogen atom, [H]", "bond_dissociation_enthalpy_kj_per_mol": 470}
{"bond": "C-H", "radicals_formed": "CC(C)c1cnc(Cc2cc[c]cc2)nc1 + hydrogen atom, [H]", "bond_dissociation_enthalpy_kj_per_mol": 472}
{"bond": "C-H", "radicals_formed": "CC(C)c1cnc(Cc2[c]cccc2)nc1 + hydrogen atom, [H]", "bond_dissociation_enthalpy_kj_per_mol": 473}

CC(C)c1cnc(N(C)C)nc1

{"bond": "C-C", "radicals_formed": "methyl radical, [CH3] + C[CH]c1cnc(N(C)C)nc1", "bond_dissociation_enthalpy_kj_per_mol": 320}
{"bond": "C-N", "radicals_formed": "C[N]c1ncc(C(C)C)cn1 + methyl radical, [CH3]", "bond_dissociation_enthalpy_kj_per_mol": 342}
{"bond": "C-H", "radicals_formed": "C[C](C)c1cnc(N(C)C)nc1 + hydrogen atom, [H]", "bond_dissociation_enthalpy_kj_per_mol": 363}
{"bond": "C-H", "radicals_formed": "[CH2]N(C)c1ncc(C(C)C)cn1 + hydrogen atom, [H]", "bond_dissociation_enthalpy_kj_per_mol": 381}
{"bond": "C-H", "radicals_formed": "[CH2]C(C)c1cnc(N(C)C)nc1 + hydrogen atom, [H]", "bond_dissociation_enthalpy_kj_per_mol": 425}
{"bond": "C-N", "radicals_formed": "CC(C)c1cn[c]nc1 + C[N]C", "bond_dissociation_enthalpy_kj_per_mol": 428}
{"bond": "C-C", "radicals_formed": "isopropyl radical, C[CH]C + CN(C)c1nc[c]cn1", "bond_dissociation_enthalpy_kj_per_mol": 432}
{"bond": "C-H", "radicals_formed": "CC(C)c1[c]nc(N(C)C)nc1 + hydrogen atom, [H]", "bond_dissociation_enthalpy_kj_per_mol": 437}

CC(C)c1cnc(N)nc1

{"bond": "C-C", "radicals_formed": "methyl radical, [CH3] + C[CH]c1cnc(N)nc1", "bond_dissociation_enthalpy_kj_per_mol": 322}
{"bond": "C-H", "radicals_formed": "C[C](C)c1cnc(N)nc1 + hydrogen atom, [H]", "bond_dissociation_enthalpy_kj_per_mol": 365}
{"bond": "C-H", "radicals_formed": "[CH2]C(C)c1cnc(N)nc1 + hydrogen atom, [H]", "bond_dissociation_enthalpy_kj_per_mol": 425}
{"bond": "N-H", "radicals_formed": "CC(C)c1cnc([NH])nc1 + hydrogen atom, [H]", "bond_dissociation_enthalpy_kj_per_mol": 429}
{"bond": "C-C", "radicals_formed": "isopropyl radical, C[CH]C + Nc1nc[c]cn1", "bond_dissociation_enthalpy_kj_per_mol": 433}
{"bond": "C-H", "radicals_formed": "CC(C)c1[c]nc(N)nc1 + hydrogen atom, [H]", "bond_dissociation_enthalpy_kj_per_mol": 445}
{"bond": "C-N", "radicals_formed": "CC(C)c1cn[c]nc1 + amino radical, [NH2]", "bond_dissociation_enthalpy_kj_per_mol": 463}

CC(C)c1cnc(S)nc1

{"bond": "C-C", "radicals_formed": "methyl radical, [CH3] + C[CH]c1cnc(S)nc1", "bond_dissociation_enthalpy_kj_per_mol": 321}
{"bond": "C-H", "radicals_formed": "C[C](C)c1cnc(S)nc1 + hydrogen atom, [H]", "bond_dissociation_enthalpy_kj_per_mol": 363}
{"bond": "C-S", "radicals_formed": "CC(C)c1cn[c]nc1 + sulfanyl radical, [SH]", "bond_dissociation_enthalpy_kj_per_mol": 365}
{"bond": "S-H", "radicals_formed": "CC(C)c1cnc([S])nc1 + hydrogen atom, [H]", "bond_dissociation_enthalpy_kj_per_mol": 374}
{"bond": "C-H", "radicals_formed": "[CH2]C(C)c1cnc(S)nc1 + hydrogen atom, [H]", "bond_dissociation_enthalpy_kj_per_mol": 426}
{"bond": "C-C", "radicals_formed": "isopropyl radical, C[CH]C + Sc1nc[c]cn1", "bond_dissociation_enthalpy_kj_per_mol": 433}
{"bond": "C-H", "radicals_formed": "CC(C)c1[c]nc(S)nc1 + hydrogen atom, [H]", "bond_dissociation_enthalpy_kj_per_mol": 442}

CC(C)c1cncnc1

{"bond": "C-C", "radicals_formed": "methyl radical, [CH3] + C[CH]c1cncnc1", "bond_dissociation_enthalpy_kj_per_mol": 323}
{"bond": "C-H", "radicals_formed": "C[C](C)c1cncnc1 + hydrogen atom, [H]", "bond_dissociation_enthalpy_kj_per_mol": 364}
{"bond": "C-H", "radicals_formed": "[CH2]C(C)c1cncnc1 + hydrogen atom, [H]", "bond_dissociation_enthalpy_kj_per_mol": 426}
{"bond": "C-C", "radicals_formed": "isopropyl radical, C[CH]C + [c]1cncnc1", "bond_dissociation_enthalpy_kj_per_mol": 429}
{"bond": "C-H", "radicals_formed": "CC(C)c1[c]ncnc1 + hydrogen atom, [H]", "bond_dissociation_enthalpy_kj_per_mol": 441}
{"bond": "C-H", "radicals_formed": "CC(C)c1cn[c]nc1 + hydrogen atom, [H]", "bond_dissociation_enthalpy_kj_per_mol": 456}

CC(C)c1ncc(C(C)(C)C)cn1

{"bond": "C-C", "radicals_formed": "C[C](C)c1cnc(C(C)C)nc1 + methyl radical, [CH3]", "bond_dissociation_enthalpy_kj_per_mol": 320}
{"bond": "C-C", "radicals_formed": "methyl radical, [CH3] + C[CH]c1ncc(C(C)(C)C)cn1", "bond_dissociation_enthalpy_kj_per_mol": 326}
{"bond": "C-H", "radicals_formed": "C[C](C)c1ncc(C(C)(C)C)cn1 + hydrogen atom, [H]", "bond_dissociation_enthalpy_kj_per_mol": 359}
{"bond": "C-C", "radicals_formed": "isopropyl radical, C[CH]C + CC(C)(C)c1cn[c]nc1", "bond_dissociation_enthalpy_kj_per_mol": 421}
{"bond": "C-C", "radicals_formed": "CC(C)c1nc[c]cn1 + tert-butyl radical, C[C](C)C", "bond_dissociation_enthalpy_kj_per_mol": 421}
{"bond": "C-H", "radicals_formed": "[CH2]C(C)(C)c1cnc(C(C)C)nc1 + hydrogen atom, [H]", "bond_dissociation_enthalpy_kj_per_mol": 428}
{"bond": "C-H", "radicals_formed": "[CH2]C(C)c1ncc(C(C)(C)C)cn1 + hydrogen atom, [H]", "bond_dissociation_enthalpy_kj_per_mol": 428}
{"bond": "C-H", "radicals_formed": "CC(C)c1n[c]c(C(C)(C)C)cn1 + hydrogen atom, [H]", "bond_dissociation_enthalpy_kj_per_mol": 436}

CC(C)c1ncc(C(N)=O)cn1

{"bond": "C-C", "radicals_formed": "methyl radical, [CH3] + C[CH]c1ncc(C(N)=O)cn1", "bond_dissociation_enthalpy_kj_per_mol": 323}
{"bond": "C-H", "radicals_formed": "C[C](C)c1ncc(C(N)=O)cn1 + hydrogen atom, [H]", "bond_dissociation_enthalpy_kj_per_mol": 356}
{"bond": "C-N", "radicals_formed": "CC(C)c1ncc([C]=O)cn1 + amino radical, [NH2]", "bond_dissociation_enthalpy_kj_per_mol": 413}
{"bond": "C-C", "radicals_formed": "CC(C)c1nc[c]cn1 + N[C]=O", "bond_dissociation_enthalpy_kj_per_mol": 424}
{"bond": "C-C", "radicals_formed": "isopropyl radical, C[CH]C + NC(=O)c1cn[c]nc1", "bond_dissociation_enthalpy_kj_per_mol": 424}
{"bond": "C-H", "radicals_formed": "[CH2]C(C)c1ncc(C(N)=O)cn1 + hydrogen atom, [H]", "bond_dissociation_enthalpy_kj_per_mol": 429}
{"bond": "C-H", "radicals_formed": "CC(C)c1n[c]c(C(N)=O)cn1 + hydrogen atom, [H]", "bond_dissociation_enthalpy_kj_per_mol": 433}
{"bond": "N-H", "radicals_formed": "CC(C)c1ncc(C([NH])=O)cn1 + hydrogen atom, [H]", "bond_dissociation_enthalpy_kj_per_mol": 464}

CC(C)c1ncc(C2CC2)cn1

{"bond": "C-C", "radicals_formed": "methyl radical, [CH3] + C[CH]c1ncc(C2CC2)cn1", "bond_dissociation_enthalpy_kj_per_mol": 322}
{"bond": "C-H", "radicals_formed": "C[C](C)c1ncc(C2CC2)cn1 + hydrogen atom, [H]", "bond_dissociation_enthalpy_kj_per_mol": 355}
{"bond": "C-H", "radicals_formed": "CC(C)c1ncc([C]2CC2)cn1 + hydrogen atom, [H]", "bond_dissociation_enthalpy_kj_per_mol": 408}
{"bond": "C-C", "radicals_formed": "isopropyl radical, C[CH]C + [c]1ncc(C2CC2)cn1", "bond_dissociation_enthalpy_kj_per_mol": 419}
{"bond": "C-H", "radicals_formed": "[CH2]C(C)c1ncc(C2CC2)cn1 + hydrogen atom, [H]", "bond_dissociation_enthalpy_kj_per_mol": 426}
{"bond": "C-H", "radicals_formed": "CC(C)c1n[c]c(C2CC2)cn1 + hydrogen atom, [H]", "bond_dissociation_enthalpy_kj_per_mol": 441}
{"bond": "C-H", "radicals_formed": "CC(C)c1ncc(C2[CH]C2)cn1 + hydrogen atom, [H]", "bond_dissociation_enthalpy_kj_per_mol": 451}
{"bond": "C-C", "radicals_formed": "CC(C)c1nc[c]cn1 + [CH]1CC1", "bond_dissociation_enthalpy_kj_per_mol": 476}